Conformers of C[Si](C)(C)[C@@H](N)[C@H]1CCO[C@@H]1OC[C@H]1CCC[C@H]2CCCC[C@@H]21 (computed, gas phase, atoms numbered as in the SMILES, hydrogens last, from a machine-learned potential, ±0.4 kJ/mol)

{"conformer": "1", "shape": "C1-Si2-C5-N6 -54°; Si2-C5-N6-H34 69°; Si2-C5-C7-C8 173°; O10-C11-O12-C13 67°; C11-O12-C13-C14 170°", "relative_energy_kj_per_mol": 0.0}
{"conformer": "2", "shape": "C1-Si2-C5-N6 -175°; Si2-C5-N6-H34 -171°; Si2-C5-C7-C8 174°; O10-C11-O12-C13 65°; C11-O12-C13-C14 -103°", "relative_energy_kj_per_mol": 0.4}
{"conformer": "3", "shape": "C1-Si2-C5-N6 -61°; Si2-C5-N6-H34 -57°; Si2-C5-C7-C8 168°; O10-C11-O12-C13 68°; C11-O12-C13-C14 -175°", "relative_energy_kj_per_mol": 0.5}
{"conformer": "4", "shape": "C1-Si2-C5-N6 -73°; Si2-C5-N6-H34 68°; Si2-C5-C7-C8 62°; O10-C11-O12-C13 77°; C11-O12-C13-C14 85°", "relative_energy_kj_per_mol": 3.7}
{"conformer": "5", "shape": "C1-Si2-C5-N6 160°; Si2-C5-N6-H34 173°; Si2-C5-C7-C8 58°; O10-C11-O12-C13 -64°; C11-O12-C13-C14 162°", "relative_energy_kj_per_mol": 12.6}